**Conformers (computed, gas phase, atoms numbered as in the SMILES, hydrogens last, ±0.004 eV)**

[N-]=[N+]=N[C@@H]1CCC[C@@H]1CN:

| conformer | shape | relative energy (eV) |
| --- | --- | --- |
| 1 | N2-N3-C4-C5 -157°; C7-C8-C9-N10 -178°; C8-C9-N10-H21 170° | 0.000 |
| 2 | N2-N3-C4-C5 -62°; C7-C8-C9-N10 -177°; C8-C9-N10-H21 -54° | 0.025 |
| 3 | N2-N3-C4-C5 -65°; C7-C8-C9-N10 65°; C8-C9-N10-H21 174° | 0.037 |
| 4 | N2-N3-C4-C5 27°; C7-C8-C9-N10 -175°; C8-C9-N10-H21 64° | 0.051 |
| 5 | N2-N3-C4-C5 -65°; C7-C8-C9-N10 63°; C8-C9-N10-H21 56° | 0.051 |

[N-]=[N+]=N[C@@H]1CCC[C@@H]1Cc1ccccc1:

| conformer | shape | relative energy (eV) |
| --- | --- | --- |
| 1 | N2-N3-C4-C5 -69°; C7-C8-C9-C10 -180°; C8-C9-C10-C11 99° | 0.000 |
| 2 | N2-N3-C4-C5 21°; C7-C8-C9-C10 178°; C8-C9-C10-C11 94° | 0.035 |
| 3 | N2-N3-C4-C5 -64°; C7-C8-C9-C10 65°; C8-C9-C10-C11 -97° | 0.040 |
| 4 | N2-N3-C4-C5 22°; C7-C8-C9-C10 65°; C8-C9-C10-C11 83° | 0.070 |
| 5 | N2-N3-C4-C5 -5°; C7-C8-C9-C10 65°; C8-C9-C10-C11 80° | 0.077 |

[N-]=[N+]=N[C@@H]1CCC[C@H]1Cc1ccccc1:

| conformer | shape | relative energy (eV) |
| --- | --- | --- |
| 1 | N2-N3-C4-C5 179°; C7-C8-C9-C10 -174°; C8-C9-C10-C11 76° | 0.000 |
| 2 | N2-N3-C4-C5 -84°; C7-C8-C9-C10 64°; C8-C9-C10-C11 90° | 0.005 |
| 3 | N2-N3-C4-C5 60°; C7-C8-C9-C10 -66°; C8-C9-C10-C11 101° | 0.010 |
| 4 | N2-N3-C4-C5 -72°; C7-C8-C9-C10 -66°; C8-C9-C10-C11 100° | 0.013 |
| 5 | N2-N3-C4-C5 -74°; C7-C8-C9-C10 -65°; C8-C9-C10-C11 98° | 0.014 |

c1ccc([C@@H]2CCC[C@@H]2C2CC2)cc1:

| conformer | shape | relative energy (eV) |
| --- | --- | --- |
| 1 | C3-C4-C5-C6 28°; C8-C9-C10-C11 87° | 0.000 |
| 2 | C3-C4-C5-C6 -162°; C8-C9-C10-C11 86° | 0.038 |
| 3 | C3-C4-C5-C6 29°; C8-C9-C10-C11 35° | 0.065 |
| 4 | C3-C4-C5-C6 -145°; C8-C9-C10-C11 35° | 0.079 |

c1ccc([C@@H]2CCC[C@H]2C2CC2)cc1:

| conformer | shape | relative energy (eV) |
| --- | --- | --- |
| 1 | C3-C4-C5-C6 -128°; C8-C9-C10-C11 -157° | 0.000 |
| 2 | C3-C4-C5-C6 -125°; C8-C9-C10-C11 -31° | 0.041 |
| 3 | C3-C4-C5-C6 -156°; C8-C9-C10-C11 -88° | 0.062 |
| 4 | C3-C4-C5-C6 65°; C8-C9-C10-C11 76° | 0.081 |

Br[C@@H]1CCCC[C@@H]1C1CC1:

| conformer | shape | relative energy (eV) |
| --- | --- | --- |
| 1 | C6-C7-C8-C9 156°; Br1 on C2 axial; C8 on C7 equatorial | 0.000 |
| 2 | C6-C7-C8-C9 49°; Br1 on C2 axial; C8 on C7 equatorial | 0.091 |
| 3 | C6-C7-C8-C9 84° | 0.273 |
| 4 | C6-C7-C8-C9 158° | 0.301 |